Calculated enthalpies of isomers (isolated molecules, 298.15 K):

C12H12O3 (±1 kJ/mol)

| isomer | ΔH relative to the lowest isomer listed (kJ/mol) |
| --- | --- |
| O=C(O)C/C=C/c1cccc([C@@H]2CO2)c1 | 0 |
| O=C(O)C/C=C\c1cccc([C@@H]2CO2)c1 | 4 |

C4H6BN3O3S (±2 kJ/mol)

| isomer | ΔH relative to the lowest isomer listed (kJ/mol) |
| --- | --- |
| COB(O)NC(=O)c1ncns1 | 0 |
| CC(=O)N(B(O)O)c1csnn1 | 58 |
| COB(O)c1nnsc1C(N)=O | 154 |

C6H5F2NO4 (±1 kJ/mol)

| isomer | ΔH relative to the lowest isomer listed (kJ/mol) |
| --- | --- |
| O=C(O)[C@@H]1C(=O)NC(=O)[C@H]1C(F)F | 0 |
| O=C(O)[C@@H]1C(=O)NC(=O)[C@@H]1C(F)F | 12 |

C6H11ClO (±0.8 kJ/mol)

| isomer | ΔH relative to the lowest isomer listed (kJ/mol) |
| --- | --- |
| CCCO/C=C/CCl | 0 |
| CCCO/C=C\CCl | 4 |

C8H12F2O2 (±0.9 kJ/mol)

| isomer | ΔH relative to the lowest isomer listed (kJ/mol) |
| --- | --- |
| CC(C)C(=O)/C=C/[C@@H](O)C(F)F | 0 |
| CC(C)C(=O)/C=C\[C@@H](O)C(F)F | 0 |

C10H15NO2 (±1 kJ/mol)

| isomer | ΔH relative to the lowest isomer listed (kJ/mol) |
| --- | --- |
| C=C[C@@H](N/C=C/CC(C)=O)C(C)=O | 0 |
| C=C[C@@H](N/C=C\CC(C)=O)C(C)=O | 3 |

C10H10O (±0.9 kJ/mol)

| isomer | ΔH relative to the lowest isomer listed (kJ/mol) |
| --- | --- |
| C#C[C@H]1C=C[C@@H](C(C)=O)C=C1 | 0 |
| C#C[C@H]1C=C[C@H](C(C)=O)C=C1 | 2 |

C10H17BrO2 (±1 kJ/mol)

| isomer | ΔH relative to the lowest isomer listed (kJ/mol) |
| --- | --- |
| COC(=O)[C@@H]1CC[C@H](C)C[C@@]1(C)Br | 0 |
| COC(=O)[C@@H]1CC[C@@H](C)C[C@]1(C)Br | 2 |
| COC(=O)[C@@H]1CC[C@@H](C)C[C@@]1(C)Br | 3 |
| COC(=O)[C@@H]1CC[C@H](C)C[C@]1(C)Br | 18 |